Bond lengths and angles, computed (gas phase, atoms numbered as in the SMILES, hydrogens last):

CC(=O)[C@@H]1CC[C@H](N(C)C)CC1:

bond,length (Å)
C1-C2,1.508
C2=O3,1.212
C2-C4,1.516
C4-C5,1.534
C5-C6,1.527
C6-C7,1.541
C7-N8,1.469
N8-C9,1.451
N8-C10,1.451
C7-C11,1.535
C11-C12,1.527
C12-C4,1.522
C1-H13,1.085
C1-H14,1.090
C1-H15,1.091
C4-H16,1.096
C5-H17,1.092
C5-H18,1.091
C6-H19,1.094
C6-H20,1.092
C7-H21,1.092
C9-H22,1.086
C9-H23,1.100
C9-H24,1.090
C10-H25,1.101
C10-H26,1.089
C10-H27,1.089
C11-H28,1.094
C11-H29,1.090
C12-H30,1.089
C12-H31,1.092

angle,value (degrees)
C1-C2-O3,121.7
C1-C2-C4,116.5
O3-C2-C4,121.8
C2-C4-C5,108.8
C2-C4-C12,112.3
C5-C4-C12,109.6
C4-C5-C6,111.1
C5-C6-C7,115.2
C6-C7-N8,116.3
C6-C7-C11,111.3
N8-C7-C11,112.8
C7-N8-C9,116.5
C7-N8-C10,111.6
C9-N8-C10,109.3

CC(=O)N[C@@H]1CC[C@H](CN)CC1:

bond,length (Å)
C1-C2,1.510
C2=O3,1.220
C2-N4,1.357
N4-C5,1.452
C5-C6,1.521
C6-C7,1.526
C7-C8,1.531
C8-C9,1.527
C9-N10,1.462
C8-C11,1.530
C11-C12,1.527
C12-C5,1.526
C1-H13,1.088
C1-H14,1.088
C1-H15,1.086
N4-H16,1.004
C5-H17,1.093
C6-H18,1.095
C6-H19,1.091
C7-H20,1.093
C7-H21,1.089
C8-H22,1.096
C9-H23,1.091
C9-H24,1.097
N10-H25,1.012
N10-H26,1.010
C11-H27,1.093
C11-H28,1.092
C12-H29,1.094
C12-H30,1.090

angle,value (degrees)
C1-C2-O3,122.0
C1-C2-N4,115.7
O3-C2-N4,122.3
C2-N4-C5,122.0
N4-C5-C6,109.9
N4-C5-C12,111.8
C6-C5-C12,110.9
C5-C6-C7,111.0
C6-C7-C8,112.5
C7-C8-C9,112.6
C7-C8-C11,110.2
C9-C8-C11,111.4
C8-C9-N10,110.7
C8-C11-C12,112.4

CC(=O)N[C@@H]1CC[C@@H](CN)CC1:

bond,length (Å)
C1-C2,1.510
C2=O3,1.220
C2-N4,1.357
N4-C5,1.457
C5-C6,1.529
C6-C7,1.526
C7-C8,1.531
C8-C9,1.527
C9-N10,1.462
C8-C11,1.531
C11-C12,1.528
C12-C5,1.525
C1-H13,1.086
C1-H14,1.088
C1-H15,1.088
N4-H16,1.003
C5-H17,1.090
C6-H18,1.093
C6-H19,1.089
C7-H20,1.092
C7-H21,1.093
C8-H22,1.096
C9-H23,1.090
C9-H24,1.097
N10-H25,1.010
N10-H26,1.012
C11-H27,1.089
C11-H28,1.095
C12-H29,1.092
C12-H30,1.091

angle,value (degrees)
C1-C2-O3,121.9
C1-C2-N4,115.7
O3-C2-N4,122.3
C2-N4-C5,121.8
N4-C5-C6,111.3
N4-C5-C12,109.5
C6-C5-C12,110.8
C5-C6-C7,111.7
C6-C7-C8,112.5
C7-C8-C9,111.5
C7-C8-C11,110.1
C9-C8-C11,112.4
C8-C9-N10,110.6
C8-C11-C12,112.2

CC(=O)N[C@@H]1CC[C@H](F)CC1:

bond,length (Å)
C1-C2,1.509
C2=O3,1.220
C2-N4,1.359
N4-C5,1.451
C5-C6,1.526
C6-C7,1.525
C7-C8,1.514
C8-F9,1.402
C8-C10,1.515
C10-C11,1.525
C11-C5,1.521
C1-H12,1.088
C1-H13,1.086
C1-H14,1.089
N4-H15,1.004
C5-H16,1.092
C6-H17,1.089
C6-H18,1.093
C7-H19,1.090
C7-H20,1.093
C8-H21,1.090
C10-H22,1.093
C10-H23,1.090
C11-H24,1.094
C11-H25,1.091

angle,value (degrees)
C1-C2-O3,122.0
C1-C2-N4,115.8
O3-C2-N4,122.2
C2-N4-C5,121.5
N4-C5-C6,111.7
N4-C5-C11,110.0
C6-C5-C11,110.7
C5-C6-C7,110.8
C6-C7-C8,111.5
C7-C8-F9,108.3
C7-C8-C10,112.4
F9-C8-C10,108.1
C8-C10-C11,111.8
C10-C11-C5,110.8